**Reaction thermochemistry (calculated, isolated molecules, 298.15 K, from a machine-learned potential, ±0.6 kcal/mol)**

| reaction | type | heat of reaction (kcal/mol) | Gibbs energy of reaction (kcal/mol) |
| --- | --- | --- | --- |
| Cc1cn[nH]c1N + ClCl → Nc1[nH]ncc1CCl + Cl | chlorination of a saturated carbon | -29.0 | -27.7 |
| Cc1cn[nH]c1N + ClCl → Cc1c(Cl)n[nH]c1N + Cl | chlorination of the aromatic ring | -29.3 | -28.9 |
| Cc1cn[nH]c1N + O[N+](=O)[O-] → Cc1c([N+](=O)[O-])n[nH]c1N + O | nitration of the aromatic ring with nitric acid | -28.4 | -26.6 |